Calculated electron affinities of radicals (isolated molecules, 298.15 K, from a machine-learned potential, ±0.5 kcal/mol)

{"radical": "[C]#CCOCOC(C)=O", "anion": "[C-]#CCOCOC(C)=O", "electron_affinity_kcal_per_mol": 77.7}
{"radical": "C#CCOCOC([CH2])=O", "anion": "C#CCOCOC([CH2-])=O", "electron_affinity_kcal_per_mol": 49.7}